Reaction energies, computed (gas phase, 298.15 K, ±0.5 kcal/mol):

reaction,type,ΔH (kcal/mol)
C[N+]([O-])=CCCl + C -> C=[N+](C)[O-] + CCCl,exchange of groups with methane,5.4